## Bond strengths, calculated (gas phase, 298.15 K, some bonds left out, from a machine-learned potential, ±1.9 kJ/mol)

### C=CC=CC(=O)Br

| bond | radicals formed | bond dissociation enthalpy (kJ/mol) |
| --- | --- | --- |
| C-Br | C=CC=C[C]=O + [Br] | 287.9 |
| C-H | C=[C]C=CC(=O)Br + [H] | 410.4 |
| C-H | C=C[C]=CC(=O)Br + [H] | 430.3 |
| C-H | C=CC=[C]C(=O)Br + [H] | 467.7 |
| C-H | [CH]=CC=CC(=O)Br + [H] | 469.9 |
| C-C | [CH]=C + [CH]=CC(=O)Br | 494.5 |

### C=CC=CC(=O)C(=C)C

| bond | radicals formed | bond dissociation enthalpy (kJ/mol) |
| --- | --- | --- |
| C-H | [CH2]C(=C)C(=O)C=CC=C + [H] | 375.5 |
| C-C | C=CC=C[C]=O + C=[C]C | 387.4 |
| C-C | [CH]=CC=C + C=C(C)[C]=O | 404.0 |
| C-H | C=[C]C=CC(=O)C(=C)C + [H] | 406.6 |
| C-C | C=[C]C(=O)C=CC=C + [CH3] | 414.2 |
| C-H | C=C[C]=CC(=O)C(=C)C + [H] | 430.0 |
| C-H | C=CC=[C]C(=O)C(=C)C + [H] | 458.1 |
| C-H | [CH]=C(C)C(=O)C=CC=C + [H] | 460.8 |
| C-H | [CH]=CC=CC(=O)C(=C)C + [H] | 469.0 |
| C-C | [CH]=C + [CH]=CC(=O)C(=C)C | 491.6 |